**Proton affinities (calculated, isolated molecules, 298.15 K, from a machine-learned potential, ±0.5 kcal/mol)**

OCOc1cccc(CO)c1

{"ion_formed": "OCOc1cccc(C[OH2+])c1", "atom": "O", "proton_affinity_kcal_per_mol": 193.9}
{"ion_formed": "OC[OH+]c1cccc(CO)c1", "atom": "O", "proton_affinity_kcal_per_mol": 192.3}
{"ion_formed": "OCc1cccc(OC[OH2+])c1", "atom": "O", "proton_affinity_kcal_per_mol": 189.7}

OCOc1cccc(F)c1

{"ion_formed": "OC[OH+]c1cccc(F)c1", "atom": "O", "proton_affinity_kcal_per_mol": 184.7}

OCOc1cccc(O)c1

{"ion_formed": "OC[OH+]c1cccc(O)c1", "atom": "O", "proton_affinity_kcal_per_mol": 188.2}
{"ion_formed": "Oc1cccc(OC[OH2+])c1", "atom": "O", "proton_affinity_kcal_per_mol": 186.8}
{"ion_formed": "OCOc1cccc([OH2+])c1", "atom": "O", "proton_affinity_kcal_per_mol": 180.8}

OCOc1cccc(S)c1

{"ion_formed": "OCOc1cccc([SH2+])c1", "atom": "S", "proton_affinity_kcal_per_mol": 191.6}
{"ion_formed": "OC[OH+]c1cccc(S)c1", "atom": "O", "proton_affinity_kcal_per_mol": 186.6}

OCc1cccc(OCC(F)(F)F)c1

{"ion_formed": "[OH2+]Cc1cccc(OCC(F)(F)F)c1", "atom": "O", "proton_affinity_kcal_per_mol": 189.1}
{"ion_formed": "OCc1cccc([OH+]CC(F)(F)F)c1", "atom": "O", "proton_affinity_kcal_per_mol": 181.8}

OCc1cccc(OCCl)c1

{"ion_formed": "[OH2+]Cc1cccc(OCCl)c1", "atom": "O", "proton_affinity_kcal_per_mol": 191.0}
{"ion_formed": "OCc1cccc([OH+]CCl)c1", "atom": "O", "proton_affinity_kcal_per_mol": 183.4}